Reaction enthalpies from bond strengths, calculated (gas phase, 298.15 K, bond dissociation enthalpies in kJ/mol, ±2 kJ/mol)

NCCC=NCCl + BrBr → Br + NCCC=NC(Cl)Br
Broken: H-C in NCCC=NCCl 363.8, Br-Br in BrBr 192.5
Formed: H-Br in Br 364.7, C-Br in NCCC=NC(Cl)Br 228.3
ΔH = 556.3 - 593.0 = -36.7 kJ/mol